## Tautomeric equilibria (calculated, gas phase, 298.15 K, ±2 kJ/mol)

tautomer A            tautomer B            ΔH (A to B) (kJ/mol)  ΔG (A to B) (kJ/mol)  B at equilibrium (%)
C=CN(C)C=[N+]([O-])O  C=CN(C)C[N+](=O)[O-]  -53.2                 -51.2                 >99
CC#CC=CN(C)CN=C(C)O   CC#CC=CN(C)CNC(C)=O   -63.0                 -66.7                 >99
C=C(O)NCN(C)C=CC#CC   CC#CC=CN(C)CNC(C)=O   -112.6                -117.5                >99